A relaxed molecule, computed positions (Å). Atoms in the order of the SMILES, hydrogens last

C=C[C@H](NC(C)=O)S/C=C/[N+](=O)[O-]

Bonds of each atom but hydrogen, with their lengths:
C1: C2 1.331, H14 1.080, H15 1.081
C2: C1 1.331, C3 1.496, H16 1.082
C3: C2 1.496, N4 1.427, S8 1.851, H17 1.090
N4: C3 1.427, C5 1.376, H18 1.006
C5: N4 1.376, C6 1.506, O7 1.213
C6: C5 1.506, H19 1.089, H20 1.084, H21 1.089
O7: C5 1.213
S8: C3 1.851, C9 1.727
C9: S8 1.727, C10 1.334, H22 1.085
C10: C9 1.334, N11 1.448, H23 1.077
N11: C10 1.448, O12 1.226, O13 1.225
O12: N11 1.226
O13: N11 1.225

Double bonds: C1=C2, C5=O7, C9=C10, N11=O12

C3 [C@H]: H17, N4, S8 anticlockwise seen from C2
C9=C10 E: S8 and N11 on opposite sides

Positions:
C1 -2.684 0.144 0.462
C2 -1.832 1.166 0.429
C3 -0.629 1.257 -0.456
N4 -0.419 0.098 -1.261
C5 0.188 0.207 -2.491
C6 0.495 -1.107 -3.159
O7 0.413 1.286 -2.997
S8 0.862 1.716 0.540
C9 0.878 0.382 1.636
C10 1.928 0.063 2.395
N11 1.832 -1.054 3.311
O12 0.788 -1.694 3.367
O13 2.834 -1.289 3.975
H14 -3.531 0.158 1.132
H15 -2.579 -0.713 -0.189
H16 -1.976 2.016 1.082
H17 -0.707 2.107 -1.134
H18 -0.409 -0.799 -0.805
H19 -0.429 -1.554 -3.523
H20 1.155 -0.925 -3.999
H21 0.961 -1.806 -2.466
H22 -0.025 -0.211 1.733
H23 2.890 0.547 2.421